# Computed geometry (gas phase, Å, at the energy minimum)

## CN[C@H]1CCC[C@H]2C[C@@H]3CCCC[C@H]3C[C@@H]21, C15H27N

43
CN[C@H]1CCC[C@H]2C[C@@H]3CCCC[C@H]3C[C@@H]21
C -3.321 0.541 -3.028
N -1.996 0.215 -2.521
C -2.008 -0.407 -1.200
C -2.581 -1.816 -1.279
C -2.555 -2.496 0.083
C -1.131 -2.546 0.616
C -0.507 -1.158 0.703
C 0.950 -1.256 1.174
C 1.824 -0.052 0.796
C 2.950 0.140 1.809
C 3.800 1.368 1.508
C 2.927 2.615 1.446
C 1.830 2.442 0.403
C 0.971 1.206 0.659
C -0.064 1.030 -0.460
C -0.589 -0.409 -0.627
H -3.847 -0.365 -3.323
H -3.221 1.165 -3.913
H -3.946 1.072 -2.296
H -1.459 1.069 -2.468
H -2.642 0.172 -0.502
H -1.985 -2.387 -1.997
H -3.602 -1.784 -1.662
H -3.188 -1.940 0.781
H -2.971 -3.501 0.010
H -1.096 -3.026 1.597
H -0.521 -3.157 -0.057
H -1.078 -0.579 1.441
H 1.395 -2.166 0.760
H 0.960 -1.378 2.261
H 2.281 -0.237 -0.185
H 2.502 0.254 2.802
H 3.568 -0.760 1.846
H 4.303 1.234 0.545
H 4.581 1.481 2.261
H 2.474 2.788 2.428
H 3.530 3.495 1.216
H 1.193 3.329 0.357
H 2.295 2.337 -0.583
H 0.447 1.349 1.613
H -0.908 1.701 -0.269
H 0.394 1.361 -1.397
H 0.043 -0.941 -1.348

Rotational constants (GHz): 0.970, 0.311, 0.248

## CN[C@H]1CCC[C@H]2C[C@@H]3CCCC[C@@H]3C[C@@H]21, C15H27N

43
CN[C@H]1CCC[C@H]2C[C@@H]3CCCC[C@@H]3C[C@@H]21
C -3.714 2.070 -0.573
N -2.471 1.472 -1.032
C -2.108 0.234 -0.348
C -3.046 -0.935 -0.662
C -2.630 -2.218 0.048
C -1.189 -2.573 -0.291
C -0.244 -1.427 0.045
C 1.201 -1.786 -0.290
C 2.195 -0.668 0.017
C 2.415 -0.473 1.518
C 3.416 0.646 1.791
C 2.956 1.952 1.153
C 2.732 1.770 -0.346
C 1.756 0.636 -0.664
C 0.312 0.993 -0.313
C -0.656 -0.133 -0.666
H -3.617 2.311 0.486
H -3.884 3.001 -1.110
H -4.604 1.440 -0.693
H -2.526 1.292 -2.028
H -2.166 0.448 0.727
H -4.071 -0.672 -0.396
H -3.028 -1.100 -1.745
H -2.723 -2.080 1.130
H -3.302 -3.033 -0.225
H -0.879 -3.476 0.240
H -1.111 -2.793 -1.362
H -0.320 -1.242 1.125
H 1.486 -2.695 0.248
H 1.252 -2.024 -1.358
H 3.166 -0.951 -0.408
H 2.765 -1.412 1.954
H 1.470 -0.233 2.013
H 4.388 0.366 1.372
H 3.558 0.774 2.865
H 2.030 2.283 1.631
H 3.694 2.738 1.324
H 2.372 2.700 -0.793
H 3.695 1.545 -0.814
H 1.784 0.462 -1.746
H 0.218 1.205 0.757
H 0.020 1.904 -0.833
H -0.592 -0.318 -1.750

Rotational constants (GHz): 0.851, 0.353, 0.278